Computed conformers (isolated molecules, atoms numbered as in the SMILES, hydrogens last, machine-learned potential, ±0.1 kcal/mol):

**C[C@@H](CS(C)(=O)=O)N1[C@@H](Cl)SC[C@H](Cl)[C@]1(CN)C(F)(F)CC(F)F**

conformer: shape | energy above the lowest (kcal/mol)
- 1: C1-C2-C3-S4 -67°; C2-C3-S4-C5 -161°; C1-C2-N8-C9 -47°; C13-C15-C16-N17 -64°; C15-C16-N17-H40 153°; C2 on N8 equatorial; Cl10 on C9 axial; Cl14 on C13 axial; C16 on C15 axial; C18 on C15 equatorial | 0.00
- 2: C1-C2-C3-S4 -81°; C2-C3-S4-C5 -81°; C1-C2-N8-C9 -61°; C13-C15-C16-N17 49°; C15-C16-N17-H40 149° | 2.10
- 3: C1-C2-C3-S4 -70°; C2-C3-S4-C5 -155°; C1-C2-N8-C9 -48°; C13-C15-C16-N17 -64°; C15-C16-N17-H40 75°; C2 on N8 equatorial; Cl10 on C9 axial; Cl14 on C13 axial; C16 on C15 axial; C18 on C15 equatorial | 3.57
- 4: C1-C2-C3-S4 -62°; C2-C3-S4-C5 -156°; C1-C2-N8-C9 135°; C13-C15-C16-N17 -172°; C15-C16-N17-H40 -54°; C2 on N8 axial; Cl10 on C9 equatorial; Cl14 on C13 equatorial; C16 on C15 equatorial; C18 on C15 axial | 7.45
- 5: C1-C2-C3-S4 -62°; C2-C3-S4-C5 -159°; C1-C2-N8-C9 -43°; C13-C15-C16-N17 -36°; C15-C16-N17-H40 170° | 7.75

**C[C@@H](CS(C)(=O)=O)N1[C@H](Cl)SC[C@@H](Cl)[C@@]1(CN)C(F)(F)CC(F)F**

- 1: C1-C2-C3-S4 -147°; C2-C3-S4-C5 -102°; C1-C2-N8-C9 -64°; C13-C15-C16-N17 -48°; C15-C16-N17-H40 98° | 0.00
- 2: C1-C2-C3-S4 -79°; C2-C3-S4-C5 -76°; C1-C2-N8-C9 -67°; C13-C15-C16-N17 -63°; C15-C16-N17-H40 67° | 2.56
- 3: C1-C2-C3-S4 -83°; C2-C3-S4-C5 -91°; C1-C2-N8-C9 -67°; C13-C15-C16-N17 -170°; C15-C16-N17-H40 144°; C2 on N8 equatorial; Cl10 on C9 axial; Cl14 on C13 axial; C16 on C15 axial; C18 on C15 equatorial | 3.66
- 4: C1-C2-C3-S4 -94°; C2-C3-S4-C5 74°; C1-C2-N8-C9 -65°; C13-C15-C16-N17 -47°; C15-C16-N17-H40 -50° | 5.36